**Bond lengths and angles, computed (gas phase, atoms numbered as in the SMILES, hydrogens last)**

Cc1nn[nH]c1CO

bond	length (Å)
C1-C2	1.488
C2:N3	1.366
N3:N4	1.301
N4:N5	1.337
N5:C6	1.354
C6-C7	1.489
C7-O8	1.420
C6:C2	1.374
C1-H9	1.088
C1-H10	1.088
C1-H11	1.089
N5-H12	1.005
C7-H13	1.091
C7-H14	1.089
O8-H15	0.960

angle	value (degrees)
C1-C2-N3	121.6
C1-C2-C6	130.3
N3-C2-C6	108.2
C2-N3-N4	109.4
N3-N4-N5	107.0
N4-N5-C6	111.7
N5-C6-C7	122.3
N5-C6-C2	103.7
C7-C6-C2	134.0
C6-C7-O8	112.1

C=CC[C@H](C)[C@]12CCC[C@]1(N)CC[C@H](C)C2

bond	length (Å)
C1=C2	1.332
C2-C3	1.498
C3-C4	1.538
C4-C5	1.535
C4-C6	1.570
C6-C7	1.542
C7-C8	1.549
C8-C9	1.548
C9-C10	1.535
C10-N11	1.484
C10-C12	1.525
C12-C13	1.543
C13-C14	1.532
C14-C15	1.523
C14-C16	1.550
C10-C6	1.556
C16-C6	1.543
C1-H17	1.080
C1-H18	1.082
C2-H19	1.087
C3-H20	1.092
C3-H21	1.089
C4-H22	1.092
C5-H23	1.088
C5-H24	1.091
C5-H25	1.088
C7-H26	1.091
C7-H27	1.087
C8-H28	1.089
C8-H29	1.089
C9-H30	1.087
C9-H31	1.090
N11-H32	1.013
N11-H33	1.014
C12-H34	1.093
C12-H35	1.090
C13-H36	1.092
C13-H37	1.092
C14-H38	1.089
C15-H39	1.091
C15-H40	1.091
C15-H41	1.092
C16-H42	1.092
C16-H43	1.090

angle	value (degrees)
C1-C2-C3	124.9
C2-C3-C4	111.9
C3-C4-C5	107.9
C3-C4-C6	119.0
C5-C4-C6	110.8
C4-C6-C7	111.0
C4-C6-C10	116.6
C4-C6-C16	106.2
C7-C6-C10	100.3
C7-C6-C16	115.3
C10-C6-C16	107.7
C6-C7-C8	106.1
C7-C8-C9	106.4
C8-C9-C10	104.2

C=CC[C@H](C)[C@@]12CCC[C@]1(N)CC[C@H](C)C2

bond	length (Å)
C1=C2	1.332
C2-C3	1.497
C3-C4	1.541
C4-C5	1.534
C4-C6	1.561
C6-C7	1.537
C7-C8	1.540
C8-C9	1.543
C9-C10	1.538
C10-N11	1.471
C10-C12	1.533
C12-C13	1.523
C13-C14	1.523
C14-C15	1.521
C14-C16	1.525
C10-C6	1.562
C16-C6	1.542
C1-H17	1.080
C1-H18	1.082
C2-H19	1.087
C3-H20	1.094
C3-H21	1.090
C4-H22	1.098
C5-H23	1.089
C5-H24	1.091
C5-H25	1.085
C7-H26	1.092
C7-H27	1.086
C8-H28	1.089
C8-H29	1.088
C9-H30	1.090
C9-H31	1.089
N11-H32	1.014
N11-H33	1.014
C12-H34	1.094
C12-H35	1.095
C13-H36	1.092
C13-H37	1.094
C14-H38	1.096
C15-H39	1.090
C15-H40	1.092
C15-H41	1.091
C16-H42	1.091
C16-H43	1.094

angle	value (degrees)
C1-C2-C3	125.1
C2-C3-C4	112.7
C3-C4-C5	107.4
C3-C4-C6	113.6
C5-C4-C6	114.2
C4-C6-C7	114.0
C4-C6-C10	113.6
C4-C6-C16	111.7
C7-C6-C10	102.1
C7-C6-C16	107.7
C10-C6-C16	107.0
C6-C7-C8	105.4
C7-C8-C9	106.0
C8-C9-C10	106.6